Calculated reaction enthalpies from bond strengths (gas phase, 298.15 K, bond dissociation enthalpies in kJ/mol, ±3 kJ/mol)

CN(Cc1ccco1)C(=O)Cc1ccc(Cl)cc1 + O -> Oc1ccco1 + CN(C)C(=O)Cc1ccc(Cl)cc1; broken C-C in CN(Cc1ccco1)C(=O)Cc1ccc(Cl)cc1 443.1, O-H in O 496.4; formed C-O in Oc1ccco1 493.6, C-H in CN(C)C(=O)Cc1ccc(Cl)cc1 390.7; ΔH 939.5 - 884.3 = 55.2 kJ/mol